A distorted molecule, calculated positions (bohr), displacements from the relaxed shape (bohr), forces (hartree/bohr, ±0.00018) and work on the way back, half of force times distance (hartree). Atoms in the order of the SMILES, hydrogens last

C[S@@](=O)CC(=O)CC(O)O:

C1: at (-1.778, -3.902, 1.960); moved by (-0.088, -0.012, -0.044); force (-0.0283, -0.0436, 0.0095); work (-0.0013)
S2: at (-2.694, -0.845, 2.993); moved by (0.120, 0.007, -0.007); force (-0.0606, -0.0250, 0.0167); work (0.0038)
O3: at (-0.527, 0.616, 3.813); moved by (0.057, 0.026, -0.132); force (0.0406, 0.0172, 0.0117); work (-0.0006)
C4: at (-3.701, 0.433, 0.053); moved by (-0.078, 0.043, 0.161); force (0.0112, -0.0443, -0.0310); work (0.0039)
C5: at (-1.328, 0.409, -1.690); moved by (0.086, 0.029, 0.234); force (-0.0152, -0.0067, -0.0947); work (0.0118)
O6: at (-1.323, -0.955, -3.645); moved by (-0.061, 0.280, -0.106); force (-0.0071, 0.0135, 0.0571); work (0.0009)
C7: at (0.660, 2.492, -1.710); moved by (0.087, 0.091, -0.107); force (-0.0302, 0.0123, -0.0008); work (0.0007)
C8: at (3.302, 1.406, -1.403); moved by (0.111, 0.169, -0.030); force (-0.0627, -0.0022, 0.0110); work (0.0038)
O9: at (3.294, -0.433, 0.545); moved by (-0.060, 0.050, -0.076); force (0.0001, 0.0099, 0.0370); work (0.0012)
O10: at (4.846, 3.464, -1.034); moved by (-0.012, 0.180, 0.031); force (-0.0760, 0.0340, -0.0123); work (-0.0033)
H11: at (-0.130, -3.824, 0.921); moved by (-0.101, -0.160, 0.104); force (0.0312, 0.0086, -0.0380); work (0.0042)
H12: at (-1.047, -4.987, 3.580); moved by (0.169, -0.082, -0.145); force (-0.0155, 0.0068, 0.0050); work (0.0020)
H13: at (-3.320, -5.123, 0.951); moved by (-0.116, -0.266, -0.050); force (0.0261, 0.0313, 0.0200); work (0.0062)
H14: at (-5.177, -1.007, -0.800); moved by (-0.029, -0.221, 0.031); force (0.0272, 0.0363, 0.0171); work (0.0041)
H15: at (-4.372, 2.317, 0.481); moved by (-0.074, 0.016, 0.216); force (-0.0041, 0.0022, -0.0041); work (0.0003)
H16: at (0.398, 3.634, -3.629); moved by (-0.134, 0.008, -0.367); force (0.0065, -0.0228, 0.0461); work (0.0090)
H17: at (0.165, 3.535, -0.003); moved by (-0.049, -0.011, -0.072); force (0.0103, 0.0173, -0.0054); work (0.0002)
H18: at (3.567, 0.363, -3.124); moved by (-0.089, 0.201, -0.057); force (0.0197, -0.0081, -0.0066); work (0.0015)
H19: at (2.482, 0.096, 2.281); moved by (0.079, -0.072, 0.228); force (0.0163, -0.0011, -0.0570); work (0.0058)
H20: at (6.286, 2.676, -0.798); moved by (-0.213, 0.094, -0.066); force (0.1104, -0.0358, 0.0187); work (0.0141)

Sum of the work: 0.0682 hartree. Energy above the relaxed shape: 0.0674 hartree